Isomers, computed (isolated molecules, 298.15 K):

**C18H25N3O2S (±1 kcal/mol)**

isomer: enthalpy above the lowest of these (kcal/mol)
- CS(=O)(=O)c1c(NC[C@H]2CCCCNCC2)ncc2ccccc12: 42.6
- N#C/C=C/[C@]1(C=O)C[C@@H]2[C@@H](CN1)C[C@H](S)[C@H]1C[C@H](C(N)=O)CC[C@H]12: 33.1
- CC(C)(C)c1cccc(C(=O)N(C(N)=O)[C@H]2C[C@@H]3CSC[C@@H]3N2)c1: 0.0

**C14H22N4OP2 (±0.3 kcal/mol)**

- CP(C)C[P@](C)[C@@]1(C)CC[C@H](Oc2nncnc2C#N)C1: 2.3
- CP(C)C[P@](C)[C@]1(C)CC[C@@H](Oc2nncnc2C#N)C1: 1.7
- CP(C)C[P@](C)[C@]1(C)CC[C@H](Oc2nncnc2C#N)C1: 1.6
- CP(C)C[P@](C)[C@@]1(C)CC[C@@H](Oc2nncnc2C#N)C1: 0.0

**C19H21N5 (±0.3 kcal/mol)**

- C[C@H](c1ncnc2ccccc12)[C@H]1C[C@H](Cc2cnccn2)CN1: 1.0
- C[C@H](c1ncnc2ccccc12)[C@@H]1C[C@@H](Cc2cnccn2)CN1: 0.9
- C[C@H](c1ncnc2ccccc12)[C@@H]1C[C@H](Cc2cnccn2)CN1: 0.5
- C[C@H](c1ncnc2ccccc12)[C@H]1C[C@@H](Cc2cnccn2)CN1: 0.0

**C8H15NO4 (±0.6 kcal/mol)**

- CC(=O)ON[C@H](C(=O)O)C(C)(C)C: 30.7
- COC(=O)COC(=O)[C@H](N)C(C)C: 12.1
- CC(=O)OCOC(=O)[C@H](N)C(C)C: 5.8
- CC(C)(C)[C@H](N)C(=O)OCC(=O)O: 0.8
- CC(=O)O[C@H](NC(C)(C)C)C(=O)O: 0.0

**C12H10ClNO (±0.2 kcal/mol)**

- N#CC[C@H](C=O)/C=C\c1ccc(Cl)cc1: 1.1
- N#CC[C@H](C=O)/C=C/c1ccc(Cl)cc1: 0.0

**C9H19NO2 (±0.5 kcal/mol)**

- COC(CC1CC1)(OC)N(C)C: 64.2
- C=CCC(CN(C)C)(OC)OC: 61.4
- COCC(=O)N(C)CC(C)(C)C: 23.2
- COCN(C)C(=O)CC(C)(C)C: 18.4
- CC(C)CN(C)C(=O)CCCO: 10.8
- CN(CCO)C(=O)CC(C)(C)C: 10.1
- CN(CC(C)(C)C)C(=O)CCO: 8.0
- CC(C)(C)CC(=O)NCCCO: 0.0

**C11H13N (±0.2 kcal/mol)**

- C=C(/C=C\CN)c1ccccc1: 2.3
- C=C(/C=C/CN)c1ccccc1: 0.0

**C7H12S2 (±0.4 kcal/mol)**

- C1C[C@H]2CSCS[C@@H]2C1: 4.3
- C1C[C@H]2SCC[C@@H]2CS1: 0.0